Calculated conformers (gas phase, atoms numbered as in the SMILES, hydrogens last, ±0.4 kJ/mol)

**CC(=O)OCO[SiH2]c1ccc(F)cc1**

conformer: shape, ΔE (kJ/mol)
1: C1-C2-O4-C5 -174°; C2-O4-C5-O6 89°; O4-C5-O6-Si7 -70°; C5-O6-Si7-C8 73°; O6-Si7-C8-C9 55°, 0.0
2: C1-C2-O4-C5 175°; C2-O4-C5-O6 -81°; O4-C5-O6-Si7 -43°; C5-O6-Si7-C8 77°; O6-Si7-C8-C9 46°, 1.7
3: C1-C2-O4-C5 175°; C2-O4-C5-O6 -79°; O4-C5-O6-Si7 167°; C5-O6-Si7-C8 -50°; O6-Si7-C8-C9 -39°, 9.0
4: C1-C2-O4-C5 -175°; C2-O4-C5-O6 169°; O4-C5-O6-Si7 -52°; C5-O6-Si7-C8 -38°; O6-Si7-C8-C9 108°, 11.1

**CC(=O)O[SiH2]OCC#N**

1: C1-C2-O4-Si5 178°; C2-O4-Si5-O6 -71°; O4-Si5-O6-C7 64°; Si5-O6-C7-C8 -88°, 0.0
2: C1-C2-O4-Si5 176°; C2-O4-Si5-O6 63°; O4-Si5-O6-C7 -88°; Si5-O6-C7-C8 -138°, 1.7
3: C1-C2-O4-Si5 177°; C2-O4-Si5-O6 65°; O4-Si5-O6-C7 -94°; Si5-O6-C7-C8 -91°, 1.7
4: C1-C2-O4-Si5 171°; C2-O4-Si5-O6 -66°; O4-Si5-O6-C7 -58°; Si5-O6-C7-C8 75°, 7.2
5: C1-C2-O4-Si5 176°; C2-O4-Si5-O6 178°; O4-Si5-O6-C7 48°; Si5-O6-C7-C8 61°, 9.9

**CC(=O)O[SiH2]OCC(C)C**

1: C1-C2-O4-Si5 -176°; C2-O4-Si5-O6 -69°; O4-Si5-O6-C7 86°; Si5-O6-C7-C8 -116°; O6-C7-C8-C9 -60°, 0.0
2: C1-C2-O4-Si5 176°; C2-O4-Si5-O6 67°; O4-Si5-O6-C7 -87°; Si5-O6-C7-C8 -145°; O6-C7-C8-C9 62°, 1.2
3: C1-C2-O4-Si5 -176°; C2-O4-Si5-O6 -67°; O4-Si5-O6-C7 87°; Si5-O6-C7-C8 146°; O6-C7-C8-C9 60°, 1.5
4: C1-C2-O4-Si5 -176°; C2-O4-Si5-O6 -67°; O4-Si5-O6-C7 85°; Si5-O6-C7-C8 151°; O6-C7-C8-C9 -177°, 1.5
5: C1-C2-O4-Si5 177°; C2-O4-Si5-O6 66°; O4-Si5-O6-C7 -89°; Si5-O6-C7-C8 -142°; O6-C7-C8-C9 63°, 2.1

**CC(=O)O[SiH2]OCCC(=O)O**

1: C1-C2-O4-Si5 -175°; C2-O4-Si5-O6 73°; O4-Si5-O6-C7 -70°; Si5-O6-C7-C8 138°; O6-C7-C8-C9 -67°, 0.0
2: C1-C2-O4-Si5 177°; C2-O4-Si5-O6 66°; O4-Si5-O6-C7 -90°; Si5-O6-C7-C8 -161°; O6-C7-C8-C9 178°, 7.4
3: C1-C2-O4-Si5 -177°; C2-O4-Si5-O6 70°; O4-Si5-O6-C7 77°; Si5-O6-C7-C8 -73°; O6-C7-C8-C9 -53°, 7.5
4: C1-C2-O4-Si5 -180°; C2-O4-Si5-O6 -179°; O4-Si5-O6-C7 -64°; Si5-O6-C7-C8 -177°; O6-C7-C8-C9 180°, 11.2

**CC(=O)O[SiH2]OCCc1ccccc1**

1: C1-C2-O4-Si5 177°; C2-O4-Si5-O6 72°; O4-Si5-O6-C7 -83°; Si5-O6-C7-C8 133°; O6-C7-C8-C9 -65°, 0.0
2: C1-C2-O4-Si5 -177°; C2-O4-Si5-O6 -67°; O4-Si5-O6-C7 100°; Si5-O6-C7-C8 102°; O6-C7-C8-C9 -62°, 2.4
3: C1-C2-O4-Si5 176°; C2-O4-Si5-O6 69°; O4-Si5-O6-C7 -86°; Si5-O6-C7-C8 113°; O6-C7-C8-C9 -177°, 3.1
4: C1-C2-O4-Si5 174°; C2-O4-Si5-O6 72°; O4-Si5-O6-C7 -67°; Si5-O6-C7-C8 -63°; O6-C7-C8-C9 179°, 5.8
5: C1-C2-O4-Si5 180°; C2-O4-Si5-O6 -171°; O4-Si5-O6-C7 -40°; Si5-O6-C7-C8 120°; O6-C7-C8-C9 -64°, 10.1

**CC(=O)O[SiH2]OCc1ccc(C#N)cc1**

1: C1-C2-O4-Si5 -174°; C2-O4-Si5-O6 -70°; O4-Si5-O6-C7 82°; Si5-O6-C7-C8 61°; O6-C7-C8-C9 71°, 0.0
2: C1-C2-O4-Si5 170°; C2-O4-Si5-O6 -67°; O4-Si5-O6-C7 -58°; Si5-O6-C7-C8 83°; O6-C7-C8-C9 -138°, 2.2
3: C1-C2-O4-Si5 -177°; C2-O4-Si5-O6 -67°; O4-Si5-O6-C7 96°; Si5-O6-C7-C8 100°; O6-C7-C8-C9 31°, 2.8
4: C1-C2-O4-Si5 175°; C2-O4-Si5-O6 68°; O4-Si5-O6-C7 -94°; Si5-O6-C7-C8 -86°; O6-C7-C8-C9 149°, 2.8
5: C1-C2-O4-Si5 179°; C2-O4-Si5-O6 -180°; O4-Si5-O6-C7 72°; Si5-O6-C7-C8 -76°; O6-C7-C8-C9 -55°, 8.8